Conformers (calculated, gas phase, atoms numbered as in the SMILES, hydrogens last, from a machine-learned potential, ±0.4 kJ/mol):

N#CCC(=O)/C=C/S

conformer	shape	relative energy (kJ/mol)
1	C2-C3-C4-O5 -153°; C3-C4-C6-C7 177°; C6-C7-S8-H13 -1°	0.0
2	C2-C3-C4-O5 -150°; C3-C4-C6-C7 177°; C6-C7-S8-H13 180°	1.6
3	C2-C3-C4-O5 -122°; C3-C4-C6-C7 0°; C6-C7-S8-H13 0°	3.4
4	C2-C3-C4-O5 0°; C3-C4-C6-C7 0°; C6-C7-S8-H13 0°	8.0

N#CCC(=O)/C=C\S

conformer	shape	relative energy (kJ/mol)
1	C2-C3-C4-O5 -157°; C3-C4-C6-C7 177°; C6-C7-S8-H13 0°	0.0
2	C2-C3-C4-O5 0°; C3-C4-C6-C7 0°; C6-C7-S8-H13 -180°	23.5
3	C2-C3-C4-O5 -110°; C3-C4-C6-C7 6°; C6-C7-S8-H13 171°	24.1

N#CC/C=C/C(=O)CCC(=O)O

conformer	shape	relative energy (kJ/mol)
1	C2-C3-C4-C5 -2°; C4-C5-C6-O7 -2°; C5-C6-C8-C9 -173°; C6-C8-C9-C10 68°; C8-C9-C10-O11 15°	0.0
2	C2-C3-C4-C5 0°; C4-C5-C6-O7 0°; C5-C6-C8-C9 180°; C6-C8-C9-C10 -180°; C8-C9-C10-O11 -1°	3.7
3	C2-C3-C4-C5 -1°; C4-C5-C6-O7 180°; C5-C6-C8-C9 171°; C6-C8-C9-C10 -68°; C8-C9-C10-O11 -15°	4.4
4	C2-C3-C4-C5 0°; C4-C5-C6-O7 180°; C5-C6-C8-C9 180°; C6-C8-C9-C10 180°; C8-C9-C10-O11 0°	6.3
5	C2-C3-C4-C5 4°; C4-C5-C6-O7 -154°; C5-C6-C8-C9 -140°; C6-C8-C9-C10 71°; C8-C9-C10-O11 4°	6.5

N#CC/C=C/C(=O)CCCO

conformer	shape	relative energy (kJ/mol)
1	C2-C3-C4-C5 0°; C4-C5-C6-O7 0°; C5-C6-C8-C9 175°; C6-C8-C9-C10 -72°; C8-C9-C10-O11 -61°	0.0
2	C2-C3-C4-C5 -1°; C4-C5-C6-O7 -3°; C5-C6-C8-C9 -77°; C6-C8-C9-C10 -70°; C8-C9-C10-O11 69°; hydrogen bond O11-H···O7 2.17 Å	1.6
3	C2-C3-C4-C5 1°; C4-C5-C6-O7 -175°; C5-C6-C8-C9 -90°; C6-C8-C9-C10 -50°; C8-C9-C10-O11 -51°; hydrogen bond O11-H···O7 2.15 Å	2.3
4	C2-C3-C4-C5 0°; C4-C5-C6-O7 0°; C5-C6-C8-C9 -180°; C6-C8-C9-C10 -177°; C8-C9-C10-O11 60°	2.5
5	C2-C3-C4-C5 1°; C4-C5-C6-O7 3°; C5-C6-C8-C9 175°; C6-C8-C9-C10 -74°; C8-C9-C10-O11 -180°	3.8

N#CC/C=C\C(=O)CCCO

conformer	shape	relative energy (kJ/mol)
1	C2-C3-C4-C5 173°; C4-C5-C6-O7 5°; C5-C6-C8-C9 -175°; C6-C8-C9-C10 83°; C8-C9-C10-O11 -50°; hydrogen bond O11-H···O7 2.20 Å	0.0
2	C2-C3-C4-C5 -112°; C4-C5-C6-O7 -45°; C5-C6-C8-C9 -128°; C6-C8-C9-C10 75°; C8-C9-C10-O11 -59°	0.4
3	C2-C3-C4-C5 -169°; C4-C5-C6-O7 -7°; C5-C6-C8-C9 179°; C6-C8-C9-C10 178°; C8-C9-C10-O11 61°	3.2
4	C2-C3-C4-C5 161°; C4-C5-C6-O7 12°; C5-C6-C8-C9 172°; C6-C8-C9-C10 70°; C8-C9-C10-O11 -87°; hydrogen bond O11-H···O7 1.89 Å	3.6
5	C2-C3-C4-C5 180°; C4-C5-C6-O7 -4°; C5-C6-C8-C9 -77°; C6-C8-C9-C10 -71°; C8-C9-C10-O11 67°; hydrogen bond O11-H···O7 2.18 Å	4.5

N#CC/C=C/C(=O)CCF

conformer	shape	relative energy (kJ/mol)
1	C2-C3-C4-C5 0°; C4-C5-C6-O7 0°; C5-C6-C8-C9 -180°; C6-C8-C9-F10 -180°	0.0
2	C2-C3-C4-C5 0°; C4-C5-C6-O7 -180°; C5-C6-C8-C9 -180°; C6-C8-C9-F10 -180°	3.3
3	C2-C3-C4-C5 -2°; C4-C5-C6-O7 1°; C5-C6-C8-C9 -94°; C6-C8-C9-F10 64°	4.3
4	C2-C3-C4-C5 -4°; C4-C5-C6-O7 167°; C5-C6-C8-C9 97°; C6-C8-C9-F10 -69°	4.9
5	C2-C3-C4-C5 -124°; C4-C5-C6-O7 -179°; C5-C6-C8-C9 -179°; C6-C8-C9-F10 -179°	5.5